# Proton affinities of CCCOC(=O)CC(C)=O, computed (gas phase, 298.15 K, machine-learned potential, ±2 kJ/mol)

ion formed: atom, proton affinity (kJ/mol)
- CCCOC(=[OH+])CC(C)=O: O, 886.6